Effects of one substituent, computed (gas phase, 298.15 K, ±2 kJ/mol):

Bond dissociation enthalpy:

| substituent | molecule | product | bond dissociation enthalpy (kJ/mol) |
| --- | --- | --- | --- |
| methyl | CCC(=O)Nc1cccc(C(C)C)c1 | [CH2]C + CC(C)c1cccc(N[C]=O)c1 | 363 |
| aminomethyl | CC(C)c1cccc(NC(=O)CCN)c1 | CC(C)c1cccc(N[C]=O)c1 + [CH2]CN | 380 |
| methylthio | CSCC(=O)Nc1cccc(C(C)C)c1 | [CH2]SC + CC(C)c1cccc(N[C]=O)c1 | 341 |
| isopropyl | CC(C)CC(=O)Nc1cccc(C(C)C)c1 | [CH2]C(C)C + CC(C)c1cccc(N[C]=O)c1 | 368 |
| vinyl | C=CCC(=O)Nc1cccc(C(C)C)c1 | [CH2]C=C + CC(C)c1cccc(N[C]=O)c1 | 305 |
| fluoro | CC(C)c1cccc(NC(=O)CF)c1 | CC(C)c1cccc(N[C]=O)c1 + [CH2]F | 372 |
| amino | CC(C)c1cccc(NC(=O)CN)c1 | CC(C)c1cccc(N[C]=O)c1 + [CH2]N | 346 |
| tert-butyl | CC(C)c1cccc(NC(=O)CC(C)(C)C)c1 | CC(C)c1cccc(N[C]=O)c1 + [CH2]C(C)(C)C | 367 |
| ethyl | CCCC(=O)Nc1cccc(C(C)C)c1 | [CH2]CC + CC(C)c1cccc(N[C]=O)c1 | 365 |
| chloro | CC(C)c1cccc(NC(=O)CCl)c1 | CC(C)c1cccc(N[C]=O)c1 + [CH2]Cl | 356 |
| mercapto | CC(C)c1cccc(NC(=O)CS)c1 | CC(C)c1cccc(N[C]=O)c1 + [CH2]S | 342 |
| ethynyl | C#CCC(=O)Nc1cccc(C(C)C)c1 | C#C[CH2] + CC(C)c1cccc(N[C]=O)c1 | 322 |
| cyclopropyl | CC(C)c1cccc(NC(=O)CC2CC2)c1 | CC(C)c1cccc(N[C]=O)c1 + [CH2]C1CC1 | 355 |
| methylsulfonyl | CC(C)c1cccc(NC(=O)CS(C)(=O)=O)c1 | CC(C)c1cccc(N[C]=O)c1 + [CH2]S(C)(=O)=O | 382 |
| hydroxy | CC(C)c1cccc(NC(=O)CO)c1 | CC(C)c1cccc(N[C]=O)c1 + [CH2]O | 357 |
| acetamido | CC(=O)NCC(=O)Nc1cccc(C(C)C)c1 | [CH2]NC(C)=O + CC(C)c1cccc(N[C]=O)c1 | 350 |
| formyl | CC(C)c1cccc(NC(=O)CC=O)c1 | CC(C)c1cccc(N[C]=O)c1 + [CH2]C=O | 338 |
| H | CC(=O)Nc1cccc(C(C)C)c1 | [CH3] + CC(C)c1cccc(N[C]=O)c1 | 367 |
| trifluoromethyl | CC(C)c1cccc(NC(=O)CC(F)(F)F)c1 | CC(C)c1cccc(N[C]=O)c1 + [CH2]C(F)(F)F | 365 |
| acetyl | CC(=O)CC(=O)Nc1cccc(C(C)C)c1 | [CH2]C(C)=O + CC(C)c1cccc(N[C]=O)c1 | 347 |
| cyano | CC(C)c1cccc(NC(=O)CC#N)c1 | CC(C)c1cccc(N[C]=O)c1 + [CH2]C#N | 333 |
| carbamoyl | CC(C)c1cccc(NC(=O)CC(N)=O)c1 | CC(C)c1cccc(N[C]=O)c1 + [CH2]C(N)=O | 362 |
| hydroxymethyl | CC(C)c1cccc(NC(=O)CCO)c1 | CC(C)c1cccc(N[C]=O)c1 + [CH2]CO | 377 |
| dimethylamino | CC(C)c1cccc(NC(=O)CN(C)C)c1 | CC(C)c1cccc(N[C]=O)c1 + [CH2]N(C)C | 343 |
| bromo | CC(C)c1cccc(NC(=O)CBr)c1 | CC(C)c1cccc(N[C]=O)c1 + [CH2]Br | 361 |
| carboxy | CC(C)c1cccc(NC(=O)CC(=O)O)c1 | CC(C)c1cccc(N[C]=O)c1 + [CH2]C(=O)O | 351 |
| methoxy | COCC(=O)Nc1cccc(C(C)C)c1 | [CH2]OC + CC(C)c1cccc(N[C]=O)c1 | 357 |
| acetoxy | CC(=O)OCC(=O)Nc1cccc(C(C)C)c1 | [CH2]OC(C)=O + CC(C)c1cccc(N[C]=O)c1 | 360 |
| nitro | CC(C)c1cccc(NC(=O)C[N+](=O)[O-])c1 | CC(C)c1cccc(N[C]=O)c1 + [CH2][N+](=O)[O-] | 356 |
| methoxycarbonyl | COC(=O)CC(=O)Nc1cccc(C(C)C)c1 | [CH2]C(=O)OC + CC(C)c1cccc(N[C]=O)c1 | 354 |

| substituent | molecule | product | bond dissociation enthalpy (kJ/mol) |
| --- | --- | --- | --- |
| acetamido | CC(=O)NCOC(=O)CC1CO1 | CC(=O)N[CH]OC(=O)CC1CO1 + [H] | 414 |
| allyl | C=CCCOC(=O)CC1CO1 | C=CC[CH]OC(=O)CC1CO1 + [H] | 413 |
| ethynyl | C#CCOC(=O)CC1CO1 | C#C[CH]OC(=O)CC1CO1 + [H] | 367 |
| H | COC(=O)CC1CO1 | [CH2]OC(=O)CC1CO1 + [H] | 417 |
| trifluoromethoxy | O=C(CC1CO1)OCOC(F)(F)F | O=C(CC1CO1)O[CH]OC(F)(F)F + [H] | 425 |
| methoxy | COCOC(=O)CC1CO1 | CO[CH]OC(=O)CC1CO1 + [H] | 411 |

Deprotonation enthalpy:

| substituent | molecule | product | deprotonation enthalpy (kJ/mol) |
| --- | --- | --- | --- |
| 4-cyanophenyl | N#Cc1ccc(C(O)(C#N)CBr)cc1 | N#Cc1ccc(C([O-])(C#N)CBr)cc1 | 1392 |
| vinyl | C=CC(O)(C#N)CBr | C=CC([O-])(C#N)CBr | 1433 |
| cyanomethyl | N#CCC(O)(C#N)CBr | N#CCC([O-])(C#N)CBr | 1393 |
| H | N#CC(O)CBr | N#CC([O-])CBr | 1445 |
| 4-chlorophenyl | N#CC(O)(CBr)c1ccc(Cl)cc1 | N#CC([O-])(CBr)c1ccc(Cl)cc1 | 1413 |
| fluoromethyl | N#CC(O)(CF)CBr | N#CC([O-])(CF)CBr | 1425 |